## Tautomeric equilibria (calculated, gas phase, 298.15 K, from a machine-learned potential, ±0.03 eV)

{"tautomer_a": "CC(=O)Oc1cccc([N+](=O)[O-])c1N", "tautomer_b": "C=C(O)Oc1cccc([N+](=O)[O-])c1N", "delta_h_a_to_b_ev": 1.042, "delta_g_a_to_b_ev": 1.056}
{"tautomer_a": "CC(=O)c1c(C=O)cccc1CO", "tautomer_b": "C=C(O)c1c(C=O)cccc1CO", "delta_h_a_to_b_ev": 0.494, "delta_g_a_to_b_ev": 0.509}
{"tautomer_a": "CC(=O)c1cccc(-c2ccccc2)c1N", "tautomer_b": "C=C(O)c1cccc(-c2ccccc2)c1N", "delta_h_a_to_b_ev": 0.692, "delta_g_a_to_b_ev": 0.695}
{"tautomer_a": "CC(=O)c1cccc(-c2ccccc2)c1N", "tautomer_b": "CC(=O)C1=CC=CC(c2ccccc2)C1=N", "delta_h_a_to_b_ev": 1.500, "delta_g_a_to_b_ev": 1.487}
{"tautomer_a": "CC(=O)c1cccc(-c2ccccc2)c1N", "tautomer_b": "CC(=O)C1=CCC=C(c2ccccc2)C1=N", "delta_h_a_to_b_ev": 1.338, "delta_g_a_to_b_ev": 1.311}
{"tautomer_a": "CC(=O)c1cccc(-c2ccccc2)c1N", "tautomer_b": "C=C(O)C1=CCC=C(c2ccccc2)C1=N", "delta_h_a_to_b_ev": 1.908, "delta_g_a_to_b_ev": 1.914}
{"tautomer_a": "CC(=O)c1cccc(Br)c1[N+](=O)[O-]", "tautomer_b": "C=C(O)c1cccc(Br)c1[N+](=O)[O-]", "delta_h_a_to_b_ev": 0.457, "delta_g_a_to_b_ev": 0.462}
{"tautomer_a": "CC(=O)c1cccc(C(=O)O)c1CO", "tautomer_b": "C=C(O)c1cccc(C(=O)O)c1CO", "delta_h_a_to_b_ev": 0.350, "delta_g_a_to_b_ev": 0.366}
{"tautomer_a": "CC(=O)c1cccc(C(C)(C)C)c1S(C)(=O)=O", "tautomer_b": "C=C(O)c1cccc(C(C)(C)C)c1S(C)(=O)=O", "delta_h_a_to_b_ev": 0.586, "delta_g_a_to_b_ev": 0.604}
{"tautomer_a": "CC(=O)c1cccc(C(C)C)c1C(C)=O", "tautomer_b": "C=C(O)c1cccc(C(C)C)c1C(=C)O", "delta_h_a_to_b_ev": 1.009, "delta_g_a_to_b_ev": 1.037}
{"tautomer_a": "CC(=O)c1cccc(C(C)C)c1C(C)=O", "tautomer_b": "C=C(O)c1c(C(C)=O)cccc1C(C)C", "delta_h_a_to_b_ev": 0.502, "delta_g_a_to_b_ev": 0.511}
{"tautomer_a": "CC(=O)c1cccc(C(C)C)c1C(C)=O", "tautomer_b": "C=C(O)c1cccc(C(C)C)c1C(C)=O", "delta_h_a_to_b_ev": 0.533, "delta_g_a_to_b_ev": 0.537}
{"tautomer_a": "CC(=O)c1cccc(C(C)C)c1O", "tautomer_b": "CC(=O)C1=CC=CC(C(C)C)C1=O", "delta_h_a_to_b_ev": 1.177, "delta_g_a_to_b_ev": 1.128}
{"tautomer_a": "CC(=O)c1cccc(C(C)C)c1O", "tautomer_b": "C=C(O)C1C=CC=C(C(C)C)C1=O", "delta_h_a_to_b_ev": 1.585, "delta_g_a_to_b_ev": 1.581}
{"tautomer_a": "CC(=O)c1cccc(C(C)C)c1O", "tautomer_b": "C=C(O)c1cccc(C(C)C)c1O", "delta_h_a_to_b_ev": 0.807, "delta_g_a_to_b_ev": 0.805}
{"tautomer_a": "CC(=O)c1cccc(C(C)C)c1O", "tautomer_b": "C=C(O)C1=CCC=C(C(C)C)C1=O", "delta_h_a_to_b_ev": 1.437, "delta_g_a_to_b_ev": 1.427}